Calculated reaction thermochemistry (gas phase, 298.15 K, ±3 kJ/mol)

| reaction | ΔH (kJ/mol) |
| --- | --- |
| COP(=O)(OC)OCCC#N + C -> CCC#N + COP(=O)(OC)OC | 22.1 |
| COP(=O)(OC)OCCC#N + C -> C#N + CCCOP(=O)(OC)OC | 39.0 |
| COP(=O)(OC)OCCC#N + O -> COP(=O)(OC)OCCC(N)=O | -78.6 |
| COP(=O)(OC)OCCC#N + ClCl -> COP(=O)(OC)OCC(Cl)C#N + Cl | -89.9 |
| COP(=O)(OC)OCCCl + C -> CCCl + COP(=O)(OC)OC | 19.2 |
| COP(=O)(OC)OCCCl + C -> CCOP(=O)(OC)OC + CCl | 13.7 |
| COP(=O)(OC)OCCCl + O -> CO + COP(=O)(O)OCCCl | 14.0 |
| COP(=O)(OC)OCCCl + O -> COP(=O)(O)OC + OCCCl | 5.6 |
| COP(=O)(OC)OCCF + C -> CCOP(=O)(OC)OC + CF | 18.3 |
| COP(=O)(OC)OCCF + ClCl -> COP(=O)(OC)OCC(F)Cl + Cl | -127.3 |
| COP(=O)(OC)OCCF + O -> CO + COP(=O)(O)OCCF | 11.9 |
| COP(=O)(OC)OCCF + ClCl -> COP(=O)(OCCl)OCCF + Cl | -118.1 |